## Proton affinities of CC(=O)Oc1nc2ccc(C)cc2[nH]1 (calculated, gas phase, 298.15 K, from a machine-learned potential, ±2 kJ/mol)

ion formed,atom,proton affinity (kJ/mol)
CC(=O)Oc1[nH]c2cc(C)ccc2[nH+]1,N,966.6